Conformers, calculated (isolated molecules, atoms numbered as in the SMILES, hydrogens last, ±0.4 kJ/mol):

**O=S(=O)(N[C@@H]1CC[C@@H]2CCCC[C@H]2C1)c1ccc2n[nH]cc2c1**

conformer,shape,relative energy (kJ/mol)
1,O1-S2-N4-C5 152°; S2-N4-C5-C6 -177°; O1-S2-C15-C16 46°; N4 on C5 axial; C9 on C8 equatorial; C12 on C13 equatorial; C7 on C8 equatorial; C14 on C13 equatorial,0.00
2,O1-S2-N4-C5 -18°; S2-N4-C5-C6 -70°; O1-S2-C15-C16 179°; N4 on C5 axial; C9 on C8 equatorial; C12 on C13 equatorial; C7 on C8 equatorial; C14 on C13 equatorial,5.84
3,O1-S2-N4-C5 -29°; S2-N4-C5-C6 -149°; O1-S2-C15-C16 -179°; N4 on C5 axial; C9 on C8 equatorial; C12 on C13 equatorial; C7 on C8 equatorial; C14 on C13 equatorial,8.82
4,O1-S2-N4-C5 -22°; S2-N4-C5-C6 -73°; O1-S2-C15-C16 -2°; N4 on C5 axial; C9 on C8 equatorial; C12 on C13 equatorial; C7 on C8 equatorial; C14 on C13 equatorial,11.76
5,O1-S2-N4-C5 156°; S2-N4-C5-C6 -86°; O1-S2-C15-C16 -163°; N4 on C5 axial; C9 on C8 equatorial; C12 on C13 equatorial; C7 on C8 equatorial; C14 on C13 equatorial,13.81

**O=S(=O)(N[C@@H]1CC[C@H]2CCCC[C@@H]2C1)c1ccc2n[nH]cc2c1**

conformer,shape,relative energy (kJ/mol)
1,O1-S2-N4-C5 54°; S2-N4-C5-C6 -137°; O1-S2-C15-C16 171°; N4 on C5 equatorial; C9 on C8 equatorial; C12 on C13 equatorial; C7 on C8 equatorial; C14 on C13 equatorial,0.00
2,O1-S2-N4-C5 -177°; S2-N4-C5-C6 -100°; O1-S2-C15-C16 39°; N4 on C5 equatorial; C9 on C8 equatorial; C12 on C13 equatorial; C7 on C8 equatorial; C14 on C13 equatorial,1.82
3,O1-S2-N4-C5 -177°; S2-N4-C5-C6 -137°; O1-S2-C15-C16 -161°; N4 on C5 equatorial; C9 on C8 equatorial; C12 on C13 equatorial; C7 on C8 equatorial; C14 on C13 equatorial,2.71
4,O1-S2-N4-C5 -174°; S2-N4-C5-C6 -136°; O1-S2-C15-C16 -159°; N4 on C5 equatorial; C9 on C8 equatorial; C12 on C13 equatorial; C7 on C8 equatorial; C14 on C13 equatorial,2.71
5,O1-S2-N4-C5 165°; S2-N4-C5-C6 -86°; O1-S2-C15-C16 47°; N4 on C5 equatorial; C9 on C8 equatorial; C12 on C13 equatorial; C7 on C8 equatorial; C14 on C13 equatorial,2.90

**C#COB(O)[C@@H]1CNC[C@H]2SNC[C@@H]21**

conformer,shape,relative energy (kJ/mol)
1,C2-O3-B4-O5 -178°; O3-B4-O5-H16 -179°; O3-B4-C6-C7 -149°; B4 on C6 axial; S11 on C10 equatorial; C13 on C14 equatorial; hydrogen bond O5-H···N8 1.91 Å,0.00
2,C2-O3-B4-O5 0°; O3-B4-O5-H16 0°; O3-B4-C6-C7 -1°; B4 on C6 axial; S11 on C10 equatorial; C13 on C14 equatorial,13.29
3,C2-O3-B4-O5 -178°; O3-B4-O5-H16 1°; O3-B4-C6-C7 -147°; B4 on C6 axial; S11 on C10 equatorial; C13 on C14 equatorial,20.79
4,C2-O3-B4-O5 177°; O3-B4-O5-H16 -1°; O3-B4-C6-C7 -73°; B4 on C6 axial; S11 on C10 equatorial; C13 on C14 equatorial,22.62
5,C2-O3-B4-O5 0°; O3-B4-O5-H16 -178°; O3-B4-C6-C7 34°; B4 on C6 axial; S11 on C10 equatorial; C13 on C14 equatorial,29.84

**Nc1ccc([C@@H](C=O)/C=C/c2cccs2)cc1**

conformer,shape,relative energy (kJ/mol)
1,H18-N1-C2-C3 -26°; C4-C5-C6-C7 127°; C5-C6-C7-O8 125°; C5-C6-C9-C10 10°; C9-C10-C11-C12 177°,0.00
2,H18-N1-C2-C3 -27°; C4-C5-C6-C7 -56°; C5-C6-C7-O8 113°; C5-C6-C9-C10 114°; C9-C10-C11-C12 -178°,2.51
3,H18-N1-C2-C3 26°; C4-C5-C6-C7 125°; C5-C6-C7-O8 127°; C5-C6-C9-C10 11°; C9-C10-C11-C12 8°,4.07
4,H18-N1-C2-C3 157°; C4-C5-C6-C7 -55°; C5-C6-C7-O8 127°; C5-C6-C9-C10 12°; C9-C10-C11-C12 9°,4.19

**N[C@@H]1CSC[C@@](N)(OC(F)(F)F)C1**

conformer,shape,relative energy (kJ/mol)
1,H14-N1-C2-C3 -172°; C5-C6-N7-H21 61°; C5-C6-O8-C9 171°; C6-O8-C9-F10 42°; N1 on C2 equatorial; N7 on C6 equatorial; O8 on C6 axial,0.00
2,H14-N1-C2-C3 -61°; C5-C6-N7-H21 -159°; C5-C6-O8-C9 -80°; C6-O8-C9-F10 44°; N1 on C2 equatorial; N7 on C6 equatorial; O8 on C6 axial,10.21
3,H14-N1-C2-C3 57°; C5-C6-N7-H21 -86°; C5-C6-O8-C9 -55°; C6-O8-C9-F10 -158°; N1 on C2 equatorial; N7 on C6 equatorial; O8 on C6 axial,13.72
4,H14-N1-C2-C3 50°; C5-C6-N7-H21 55°; C5-C6-O8-C9 167°; C6-O8-C9-F10 163°,15.31
5,H14-N1-C2-C3 -172°; C5-C6-N7-H21 -176°; C5-C6-O8-C9 165°; C6-O8-C9-F10 161°,16.54

**N[C@@H]1CSC[C@](N)(OC(F)(F)F)C1**

conformer,shape,relative energy (kJ/mol)
1,H14-N1-C2-C3 57°; C5-C6-N7-H21 -178°; C5-C6-O8-C9 49°; C6-O8-C9-F10 -81°; N1 on C2 equatorial; N7 on C6 axial; O8 on C6 equatorial,0.00
2,H14-N1-C2-C3 177°; C5-C6-N7-H21 -53°; C5-C6-O8-C9 -165°; C6-O8-C9-F10 -42°; N1 on C2 equatorial; N7 on C6 axial; O8 on C6 equatorial,0.97
3,H14-N1-C2-C3 -174°; C5-C6-N7-H21 -177°; C5-C6-O8-C9 49°; C6-O8-C9-F10 161°; N1 on C2 equatorial; N7 on C6 axial; O8 on C6 equatorial,2.30
4,H14-N1-C2-C3 -58°; C5-C6-N7-H21 160°; C5-C6-O8-C9 -169°; C6-O8-C9-F10 -159°; N1 on C2 equatorial; N7 on C6 axial; O8 on C6 equatorial,4.65
5,H14-N1-C2-C3 177°; C5-C6-N7-H21 -54°; C5-C6-O8-C9 -37°; C6-O8-C9-F10 -47°; N1 on C2 equatorial; N7 on C6 axial; O8 on C6 equatorial,7.24